**Tautomeric equilibria (calculated, isolated molecules, 298.15 K, ±0.5 kcal/mol)**

tautomer A: tautomer B; ΔH (A to B) (kcal/mol); ΔG (A to B) (kcal/mol); B at equilibrium (%)
NC(CCO)C(=O)O: N=C(CCO)C(O)O; 20.5; 20.6; <1
NC(CCO)C(=O)O: NC(CCO)=C(O)O; 23.7; 23.2; <1
NC(CCO)C(=O)O: NC(=CCO)C(O)O; 24.4; 23.8; <1
C=CCOC(C=C)OC(C)=O: C=CCOC(C=C)OC(=C)O; 25.9; 26.8; <1
O=[N+]([O-])C1CCCCS1: [O-][N+](O)=C1CCCCS1; 11.7; 11.2; <1
CC#CC(C)C(=O)O: CC#CC(C)=C(O)O; 15.9; 15.6; <1
CCOCC1CCCC1C(=O)O: CCOCC1CCCC1=C(O)O; 20.3; 20.1; <1
CCC(CCC(C)=O)(OC)OC: CCC(CC=C(C)O)(OC)OC; 13.3; 12.7; <1
CCC(CCC(C)=O)(OC)OC: C=C(O)CCC(CC)(OC)OC; 13.1; 13.8; <1
COP(OC)OCC(=O)O: COP(OC)OC=C(O)O; 23.8; 23.9; <1
COC(O)(CC(C)=O)c1ccc(C)cc1: C=C(O)CC(O)(OC)c1ccc(C)cc1; 13.5; 13.9; <1
COC(O)(CC(C)=O)c1ccc(C)cc1: COC(O)(C=C(C)O)c1ccc(C)cc1; 10.2; 10.4; <1